Relaxed molecules, calculated positions (Å). Atoms in the order of the SMILES, hydrogens last

25
C10H12N2O
N 0.979 1.290 1.998
C 0.773 1.664 0.706
O 0.032 2.584 0.408
C 1.518 0.843 -0.320
C 1.536 1.506 -1.711
C 0.287 0.685 -2.094
C 0.610 -0.287 -0.936
C -0.470 -0.904 -0.107
C -0.315 -2.190 0.411
C -1.311 -2.733 1.211
N -2.438 -2.092 1.529
C -2.583 -0.862 1.029
C -1.647 -0.233 0.219
H 0.360 1.679 2.689
H 1.418 0.412 2.205
H 2.468 0.498 0.090
H 2.416 1.204 -2.276
H 1.435 2.587 -1.718
H -0.619 1.253 -1.899
H 0.242 0.252 -3.090
H 1.274 -1.073 -1.297
H 0.572 -2.769 0.185
H -1.202 -3.732 1.614
H -3.501 -0.350 1.291
H -1.833 0.772 -0.134

Bonds of each atom but hydrogen, with their lengths:
N1: C2 1.361, H14 1.006, H15 1.003
C2: N1 1.361, O3 1.218, C4 1.511
O3: C2 1.218
C4: C2 1.511, C5 1.541, C7 1.575, H16 1.091
C5: C4 1.541, C6 1.543, H17 1.088, H18 1.086
C6: C5 1.543, C7 1.546, H19 1.087, H20 1.087
C7: C4 1.575, C6 1.546, C8 1.495, H21 1.090
C8: C7 1.495, C9 1.395, C13 1.394
C9: C8 1.395, C10 1.388, H22 1.083
C10: C9 1.388, N11 1.335, H23 1.083
N11: C10 1.335, C12 1.336
C12: N11 1.336, C13 1.388, H24 1.083
C13: C8 1.394, C12 1.388, H25 1.081

Double bond: C2=O3
Aromatic bonds: C8:C9, C8:C13, C9:C10, C10:N11, N11:C12, C12:C13

SMILES: NC(=O)[C@@H]1CC[C@@H]1c1ccncc1


17
C6H8O2S
C 0.417 -1.594 -1.666
C 0.886 -0.452 -0.821
O 1.060 0.676 -1.209
O 1.065 -0.833 0.460
C 1.352 0.222 1.374
C 0.128 1.033 1.706
C -1.041 0.804 1.172
C -2.135 0.540 0.507
S -2.523 1.191 -1.089
H 0.697 -1.417 -2.700
H 0.818 -2.538 -1.309
H -0.670 -1.631 -1.600
H 2.116 0.876 0.954
H 1.746 -0.267 2.262
H 0.271 1.854 2.399
H -2.894 -0.121 0.904
H -1.295 1.659 -1.345

Bonds of each atom but hydrogen, with their lengths:
C1: C2 1.496, H10 1.086, H11 1.086, H12 1.090
C2: C1 1.496, O3 1.205, O4 1.348
O3: C2 1.205
O4: C2 1.348, C5 1.425
C5: O4 1.425, C6 1.505, H13 1.090, H14 1.088
C6: C5 1.505, C7 1.305, H15 1.084
C7: C6 1.305, C8 1.307
C8: C7 1.307, S9 1.767, H16 1.082
S9: C8 1.767, H17 1.339

Double bonds: C2=O3, C6=C7, C7=C8

SMILES: CC(=O)OCC=C=CS